Effects of one substituent (calculated, gas phase, 298.15 K, ±0.02 eV)

Addition of water to the C≡N bond with O

substituent    molecule              product                  reaction enthalpy (eV)
chloro         N#CC(N)(Cl)CF         NC(=O)C(N)(Cl)CF         -1.095
ethynyl        C#CC(N)(C#N)CF        C#CC(N)(CF)C(N)=O        -1.060
fluoromethyl   N#CC(N)(CF)CF         NC(=O)C(N)(CF)CF         -1.002
phenoxy        N#CC(N)(CF)Oc1ccccc1  NC(=O)C(N)(CF)Oc1ccccc1  -0.995
methoxymethyl  COCC(N)(C#N)CF        COCC(N)(CF)C(N)=O        -0.991
H              N#CC(N)CF             NC(=O)C(N)CF             -0.965

Bond dissociation enthalpy

substituent    molecule                 product                       bond dissociation enthalpy (eV)
formyl         COC(O)(O)CC=O            C[O] + O=CC[C](O)O            4.003
propynyl       CC#CCC(O)(O)OC           CC#CC[C](O)O + C[O]           4.030
ethynyl        C#CCC(O)(O)OC            C#CC[C](O)O + C[O]            4.031
H              COC(C)(O)O               C[O] + C[C](O)O               4.045
4-cyanophenyl  COC(O)(O)Cc1ccc(C#N)cc1  C[O] + N#Cc1ccc(C[C](O)O)cc1  4.058
acetamido      COC(O)(O)CNC(C)=O        C[O] + CC(=O)NC[C](O)O        4.067

Proton affinity

substituent      molecule                    product                         proton affinity (eV)
trifluoromethyl  O=C1CC(C2CC2)CCN1C(F)(F)F   [OH+]=C1CC(C2CC2)CCN1C(F)(F)F   9.031
fluoro           O=C1CC(C2CC2)CCN1F          [OH+]=C1CC(C2CC2)CCN1F          9.194
hydroxy          O=C1CC(C2CC2)CCN1O          ON1CCC(C2CC2)CC1=[OH+]          9.336
acetyl           CC(=O)N1CCC(C2CC2)CC1=O     CC(=O)N1CCC(C2CC2)CC1=[OH+]     9.451
mercapto         O=C1CC(C2CC2)CCN1S          [OH+]=C1CC(C2CC2)CCN1S          9.508
H                O=C1CC(C2CC2)CCN1           [OH+]=C1CC(C2CC2)CCN1           9.527
methylthio       CSN1CCC(C2CC2)CC1=O         CSN1CCC(C2CC2)CC1=[OH+]         9.603
methyl           CN1CCC(C2CC2)CC1=O          CN1CCC(C2CC2)CC1=[OH+]          9.696
amino            NN1CCC(C2CC2)CC1=O          NN1CCC(C2CC2)CC1=[OH+]          9.705
methoxycarbonyl  COC(=O)N1CCC(C2CC2)CC1=O    COC(=O)N1CCC(C2CC2)CC1=[OH+]    9.727
ethyl            CCN1CCC(C2CC2)CC1=O         CCN1CCC(C2CC2)CC1=[OH+]         9.741
benzyl           O=C1CC(C2CC2)CCN1Cc1ccccc1  [OH+]=C1CC(C2CC2)CCN1Cc1ccccc1  9.757